Conformers (calculated, isolated molecules, atoms numbered as in the SMILES, hydrogens last, ±0.1 kcal/mol)

**CS(=O)(=O)/C=C\C=C/c1cccs1**

| conformer | shape | energy above the lowest (kcal/mol) |
| --- | --- | --- |
| 1 | C1-S2-C5-C6 -74°; C5-C6-C7-C8 167°; C7-C8-C9-C10 169° | 0.00 |
| 2 | C1-S2-C5-C6 -76°; C5-C6-C7-C8 165°; C7-C8-C9-C10 -32° | 0.41 |
| 3 | C1-S2-C5-C6 77°; C5-C6-C7-C8 -167°; C7-C8-C9-C10 34° | 0.43 |
| 4 | C1-S2-C5-C6 -103°; C5-C6-C7-C8 -171°; C7-C8-C9-C10 36° | 0.61 |

**CS(=O)(=O)/C=C\C=C\c1cccs1**

| conformer | shape | energy above the lowest (kcal/mol) |
| --- | --- | --- |
| 1 | C1-S2-C5-C6 84°; C5-C6-C7-C8 -176°; C7-C8-C9-C10 -180° | 0.00 |
| 2 | C1-S2-C5-C6 91°; C5-C6-C7-C8 -177°; C7-C8-C9-C10 4° | 0.75 |
| 3 | C1-S2-C5-C6 180°; C5-C6-C7-C8 179°; C7-C8-C9-C10 179° | 2.19 |